# Bond dissociation enthalpies (calculated, isolated molecules, 298.15 K, some bonds left out, ±0.5 kcal/mol)

## CN(CC(C)(C)C)C(=O)CS(C)(=O)=O

bond,radicals formed,bond dissociation enthalpy (kcal/mol)
C-S,[CH2]C(=O)N(C)CC(C)(C)C + C[S](=O)=O,70.0
C-S,CN(CC(C)(C)C)C(=O)C[S](=O)=O + [CH3] (methyl radical),74.7
C-C,[CH2]N(C)C(=O)CS(C)(=O)=O + C[C](C)C (tert-butyl radical),81.0
C-C,C[C](C)CN(C)C(=O)CS(C)(=O)=O + [CH3] (methyl radical),87.0
C-N,[CH3] (methyl radical) + CC(C)(C)C[N]C(=O)CS(C)(=O)=O,89.2
C-C,CN([C]=O)CC(C)(C)C + [CH2]S(C)(=O)=O,89.6
C-N,C[N]C(=O)CS(C)(=O)=O + [CH2]C(C)(C)C,92.3
C-H,[CH2]N(CC(C)(C)C)C(=O)CS(C)(=O)=O + [H] (hydrogen atom),94.5
C-N,C[N]CC(C)(C)C + CS(=O)(=O)C[C]=O,95.2
C-H,CN([CH]C(C)(C)C)C(=O)CS(C)(=O)=O + [H] (hydrogen atom),99.8
C-H,CN(CC(C)(C)C)C(=O)[CH]S(C)(=O)=O + [H] (hydrogen atom),101.7
C-H,[CH2]C(C)(C)CN(C)C(=O)CS(C)(=O)=O + [H] (hydrogen atom),101.8
C-H,[CH2]S(=O)(=O)CC(=O)N(C)CC(C)(C)C + [H] (hydrogen atom),104.5

## CCCC(=O)c1cccc(N(C)C)c1

bond,radicals formed,bond dissociation enthalpy (kcal/mol)
C-N,CCCC(=O)c1cccc([N]C)c1 + [CH3] (methyl radical),70.4
C-C,[CH2]C (ethyl radical) + [CH2]C(=O)c1cccc(N(C)C)c1,83.5
C-C,[CH2]CC + CN(C)c1cccc([C]=O)c1,84.2
C-C,[CH3] (methyl radical) + [CH2]CC(=O)c1cccc(N(C)C)c1,89.5
C-H,[CH2]N(C)c1cccc(C(=O)CCC)c1 + [H] (hydrogen atom),90.2
C-H,CC[CH]C(=O)c1cccc(N(C)C)c1 + [H] (hydrogen atom),92.0
C-N,CCCC(=O)c1c[c]ccc1 + C[N]C,95.1
C-C,CCC[C]=O + CN(C)c1c[c]ccc1,98.1
C-H,C[CH]CC(=O)c1cccc(N(C)C)c1 + [H] (hydrogen atom),98.7
C-H,[CH2]CCC(=O)c1cccc(N(C)C)c1 + [H] (hydrogen atom),101.7
C-H,CCCC(=O)c1[c]c(N(C)C)ccc1 + [H] (hydrogen atom),110.8
C-H,CCCC(=O)c1cc[c]c(N(C)C)c1 + [H] (hydrogen atom),111.3
C-H,CCCC(=O)c1c[c]cc(N(C)C)c1 + [H] (hydrogen atom),112.3
C-H,CCCC(=O)c1[c]ccc(N(C)C)c1 + [H] (hydrogen atom),112.9

## Cc1nc(CN)cs1

bond,radicals formed,bond dissociation enthalpy (kcal/mol)
C-N,[CH2]c1csc(C)n1 + [NH2] (amino radical),74.1
C-H,Cc1nc([CH]N)cs1 + [H] (hydrogen atom),80.2
C-H,[CH2]c1nc(CN)cs1 + [H] (hydrogen atom),89.0
C-C,Cc1n[c]cs1 + [CH2]N,99.2
N-H,Cc1nc(C[NH])cs1 + [H] (hydrogen atom),100.5
C-C,[CH3] (methyl radical) + NCc1cs[c]n1,104.3
C-H,Cc1nc(CN)[c]s1 + [H] (hydrogen atom),118.3

## OCCc1cncnn1

bond,radicals formed,bond dissociation enthalpy (kcal/mol)
C-C,[CH2]O + [CH2]c1cncnn1,78.6
C-H,OC[CH]c1cncnn1 + [H] (hydrogen atom),90.3
C-H,O[CH]Cc1cncnn1 + [H] (hydrogen atom),94.2
C-O,[OH] (hydroxyl radical) + [CH2]Cc1cncnn1,96.6
C-C,[CH2]CO + [c]1cncnn1,104.0
C-H,OCCc1[c]ncnn1 + [H] (hydrogen atom),104.9
O-H,[O]CCc1cncnn1 + [H] (hydrogen atom),106.8
C-H,OCCc1cn[c]nn1 + [H] (hydrogen atom),110.8

## COCCc1nnon1

bond,radicals formed,bond dissociation enthalpy (kcal/mol)
C-C,[CH2]OC + [CH2]c1nnon1,78.5
C-O,[CH3] (methyl radical) + [O]CCc1nnon1,85.1
C-O,C[O] (methoxy radical) + [CH2]Cc1nnon1,86.8
C-H,COC[CH]c1nnon1 + [H] (hydrogen atom),92.6
C-H,CO[CH]Cc1nnon1 + [H] (hydrogen atom),95.6
C-H,[CH2]OCCc1nnon1 + [H] (hydrogen atom),96.9
C-C,[CH2]COC + [c]1nnon1,117.6

## OC1NCCS1

bond,radicals formed,bond dissociation enthalpy (kcal/mol)
C-O,[OH] (hydroxyl radical) + [CH]1NCCS1,91.1
C-H,OC1N[CH]CS1 + [H] (hydrogen atom),92.3
C-H,OC1NC[CH]S1 + [H] (hydrogen atom),92.8
C-H,O[C]1NCCS1 + [H] (hydrogen atom),93.0
N-H,OC1[N]CCS1 + [H] (hydrogen atom),97.1

## C#CN(O)c1cc(C(O)C2(NO)SCCC2F)ncn1

bond,radicals formed,bond dissociation enthalpy (kcal/mol)
N-O,C#C[N]c1cc(C(O)C2(NO)SCCC2F)ncn1 + [OH] (hydroxyl radical),47.4
N-O,C#CN(O)c1cc(C(O)C2([NH])SCCC2F)ncn1 + [OH] (hydroxyl radical),60.6
C-N,C#CN(O)c1cc(C(O)[C]2SCCC2F)ncn1 + [NH]O,62.7
C-C,C#CN(O)c1cc([CH]O)ncn1 + ON[C]1SCCC1F,63.0
C-N,C#C[N]O + ONC1(C(O)c2c[c]ncn2)SCCC1F,76.6
O-H,C#CN(O)c1cc(C(O)C2(N[O])SCCC2F)ncn1 + [H] (hydrogen atom),76.9
O-H,C#CN([O])c1cc(C(O)C2(NO)SCCC2F)ncn1 + [H] (hydrogen atom),78.8
C-H,C#CN(O)c1cc([C](O)C2(NO)SCCC2F)ncn1 + [H] (hydrogen atom),81.8
N-H,C#CN(O)c1cc(C(O)C2([N]O)SCCC2F)ncn1 + [H] (hydrogen atom),84.5
C-O,C#CN(O)c1cc([CH]C2(NO)SCCC2F)ncn1 + [OH] (hydroxyl radical),86.7
C-N,[C]#C + O[N]c1cc(C(O)C2(NO)SCCC2F)ncn1,92.9
C-H,C#CN(O)c1cc(C(O)C2(NO)S[CH]CC2F)ncn1 + [H] (hydrogen atom),94.1
C-C,C#CN(O)c1c[c]ncn1 + O[CH]C1(NO)SCCC1F,97.5
C-H,C#CN(O)c1cc(C(O)C2(NO)SC[CH]C2F)ncn1 + [H] (hydrogen atom),100.5
C-H,C#CN(O)c1cc(C(O)C2(NO)SCC[C]2F)ncn1 + [H] (hydrogen atom),101.7
O-H,C#CN(O)c1cc(C([O])C2(NO)SCCC2F)ncn1 + [H] (hydrogen atom),109.8
C-H,C#CN(O)c1cc(C(O)C2(NO)SCCC2F)n[c]n1 + [H] (hydrogen atom),109.9
C-F,C#CN(O)c1cc(C(O)C2(NO)[CH]CCS2)ncn1 + [F] (fluorine atom),111.8
C-H,[C]#CN(O)c1cc(C(O)C2(NO)SCCC2F)ncn1 + [H] (hydrogen atom),115.6
C-H,C#CN(O)c1[c]c(C(O)C2(NO)SCCC2F)ncn1 + [H] (hydrogen atom),115.8

## CP(C)c1ccc2ccccc2c1OCc1ccccc1

bond,radicals formed,bond dissociation enthalpy (kcal/mol)
C-O,CP(C)c1ccc2ccccc2c1[O] + [CH2]c1ccccc1 (benzyl radical),45.1
C-P,[CH3] (methyl radical) + C[P]c1ccc2ccccc2c1OCc1ccccc1,70.8
C-P,C[P]C + [c]1ccc2ccccc2c1OCc1ccccc1,85.2
C-H,CP(C)c1ccc2ccccc2c1O[CH]c1ccccc1 + [H] (hydrogen atom),85.6
C-H,[CH2]P(C)c1ccc2ccccc2c1OCc1ccccc1 + [H] (hydrogen atom),97.4
C-O,CP(C)c1[c]c2ccccc2cc1 + [O]Cc1ccccc1,100.7
C-C,[CH2]Oc1c(P(C)C)ccc2ccccc12 + [c]1ccccc1 (phenyl radical),101.7
C-H,CP(C)c1[c]cc2ccccc2c1OCc1ccccc1 + [H] (hydrogen atom),111.3
C-H,CP(C)c1ccc2cc[c]cc2c1OCc1ccccc1 + [H] (hydrogen atom),112.6
C-H,CP(C)c1ccc2ccccc2c1OCc1c[c]ccc1 + [H] (hydrogen atom),112.7
C-H,CP(C)c1ccc2ccccc2c1OCc1cc[c]cc1 + [H] (hydrogen atom),112.7
C-H,CP(C)c1ccc2c[c]ccc2c1OCc1ccccc1 + [H] (hydrogen atom),112.8
C-H,CP(C)c1ccc2ccccc2c1OCc1[c]cccc1 + [H] (hydrogen atom),112.8
C-H,CP(C)c1c[c]c2ccccc2c1OCc1ccccc1 + [H] (hydrogen atom),113.0
C-H,CP(C)c1ccc2[c]cccc2c1OCc1ccccc1 + [H] (hydrogen atom),113.1
C-H,CP(C)c1ccc2ccc[c]c2c1OCc1ccccc1 + [H] (hydrogen atom),113.4